Calculated bonds broken and formed (isolated molecules, 298.15 K, bond dissociation enthalpies in kJ/mol, from a machine-learned potential, ±2 kJ/mol)

C#Cc1cncc(Cl)c1 + hydrogen chloride, Cl → C#Cc1cnc(Cl)c(Cl)c1 + hydrogen, [H][H]: ΔH 66 kJ/mol
  broken: C-H in C#Cc1cncc(Cl)c1 456, Cl-H in hydrogen chloride, Cl 431
  formed: C-Cl in C#Cc1cnc(Cl)c(Cl)c1 386, H-H in hydrogen, [H][H] 435

CC(C)C1COC(Cl)C1 + hydrogen peroxide, OO → OC1COC(Cl)C1 + 2-propanol, CC(C)O: ΔH -223 kJ/mol
  broken: C-C in CC(C)C1COC(Cl)C1 362, O-O in hydrogen peroxide, OO 210
  formed: C-O in OC1COC(Cl)C1 396, C-O in 2-propanol, CC(C)O 399

CCC(Br)CF + chlorine, ClCl → hydrogen chloride, Cl + CC(Cl)C(Br)CF: ΔH -122 kJ/mol
  broken: H-C in CCC(Br)CF 405, Cl-Cl in chlorine, ClCl 242
  formed: H-Cl in hydrogen chloride, Cl 431, C-Cl in CC(Cl)C(Br)CF 338

CC(=O)Oc1coc(C)n1 + hydrogen, [H][H] → acetic acid, CC(=O)O + Cc1ncco1: ΔH -75 kJ/mol
  broken: O-C in CC(=O)Oc1coc(C)n1 445, H-H in hydrogen, [H][H] 435
  formed: O-H in acetic acid, CC(=O)O 457, C-H in Cc1ncco1 498